# Computed heats of reaction (gas phase, 298.15 K, ±0.5 to 1.1 kcal/mol)

reaction	type	reaction enthalpy (kcal/mol)
COc1ccc(-c2cnn[nH]2)cc1 + ClCl (chlorine) = ClCOc1ccc(-c2cnn[nH]2)cc1 + Cl (hydrogen chloride)	chlorination of a saturated carbon	-29.7
COc1ccc(-c2cnn[nH]2)cc1 + O[N+](=O)[O-] (nitric acid) = COc1ccc(-c2[nH]nnc2[N+](=O)[O-])cc1 + O (water)	nitration of the aromatic ring with nitric acid	-23.9
COc1ccc(-c2cnn[nH]2)cc1 + ClCl (chlorine) = COc1ccc(-c2cnn[nH]2)cc1Cl + Cl (hydrogen chloride)	chlorination of the aromatic ring	-27.1
COc1ccc(-c2cnn[nH]2)cc1 + O[N+](=O)[O-] (nitric acid) = COc1ccc(-c2cnn[nH]2)cc1[N+](=O)[O-] + O (water)	nitration of the aromatic ring with nitric acid	-23.6
COc1ccc(-c2cnn[nH]2)cc1 + ClCl (chlorine) = COc1ccc(-c2[nH]nnc2Cl)cc1 + Cl (hydrogen chloride)	chlorination of the aromatic ring	-26.6
C=CC(F)CP(C)C + C=CC=C (1,3-butadiene) = CP(C)CC(F)C1CC=CCC1	Diels-Alder reaction with 1,3-butadiene	-40.9
C=CC(F)CP(C)C + O (water) = CP(C)CC(F)CCO	addition of water to the C=C bond	-10.4
C=CC(F)CP(C)C + [H][H] (hydrogen) = CCC(F)CP(C)C	hydrogenation of the C=C bond	-31.9
C=CC(F)CP(C)C + ClCl (chlorine) = C=CC(F)(Cl)CP(C)C + Cl (hydrogen chloride)	chlorination of a saturated carbon	-31.2
C=CC(F)CP(C)C + C (methane) = C=C (ethylene) + CC(F)CP(C)C	exchange of groups with methane	3.2
C=CC(F)CP(C)C + Br (hydrogen bromide) = CP(C)CC(F)CCBr	addition of hydrogen bromide to the C=C bond	-18.5
C=CC(F)CP(C)C + ClCl (chlorine) = C=CC(F)C(Cl)P(C)C + Cl (hydrogen chloride)	chlorination of a saturated carbon	-28.0
C=CC(F)CP(C)C + O (water) = CC(O)C(F)CP(C)C	addition of water to the C=C bond	-13.5
CC(C)N1CCC(C2CC2)CC1 + ClCl (chlorine) = CC(C)N1CCC(C2(Cl)CC2)CC1 + Cl (hydrogen chloride)	chlorination of a saturated carbon	-27.6
CC(C)N1CCC(C2CC2)CC1 + [H][H] (hydrogen) = CCCC1CCN(C(C)C)CC1	opening of the three-membered ring with hydrogen	-35.3
CC(C)N1CCC(C2CC2)CC1 + ClCl (chlorine) = CC(C)N1CCC(C2CC2)CC1Cl + Cl (hydrogen chloride)	chlorination of a saturated carbon	-35.4
CC(C)N1CCC(C2CC2)CC1 + [H][H] (hydrogen) = CC(C)C1CCN(C(C)C)CC1	opening of the three-membered ring with hydrogen	-35.9
CC(C)N1CCC(C2CC2)CC1 + C (methane) = CC (ethane) + CCN1CCC(C2CC2)CC1	exchange of groups with methane	6.6
COc1ccc(C(O)(CCC(=O)O)OC)cc1 + O[N+](=O)[O-] (nitric acid) = COc1ccc(C(O)(CCC(=O)O)OC)c([N+](=O)[O-])c1 + O (water)	nitration of the aromatic ring with nitric acid	-28.7
COc1ccc(C(O)(CCC(=O)O)OC)cc1 = COC(=CCC(=O)O)c1ccc(OC)cc1 + O (water)	loss of water	15.4
COc1ccc(C(O)(CCC(=O)O)OC)cc1 + ClCl (chlorine) = COc1ccc(C(O)(OC)C(Cl)CC(=O)O)cc1 + Cl (hydrogen chloride)	chlorination of a saturated carbon	-29.4
COc1ccc(C(O)(CCC(=O)O)OC)cc1 + CO (methanol) = COC(=O)CCC(O)(OC)c1ccc(OC)cc1 + O (water)	esterification with methanol	-7.1
COc1ccc(C(O)(CCC(=O)O)OC)cc1 + ClCl (chlorine) = COc1ccc(C(O)(CCC(=O)O)OC)cc1Cl + Cl (hydrogen chloride)	chlorination of the aromatic ring	-27.8
COc1ccc(C(O)(CCC(=O)O)OC)cc1 = CCC(O)(OC)c1ccc(OC)cc1 + O=C=O (carbon dioxide)	loss of carbon dioxide	-6.4
COc1ccc(C(O)(CCC(=O)O)OC)cc1 + ClCl (chlorine) = COc1ccc(C(O)(CC(Cl)C(=O)O)OC)cc1 + Cl (hydrogen chloride)	chlorination of a saturated carbon	-25.8
COc1ccc(C(O)(CCC(=O)O)OC)cc1 + C (methane) = CCCC(=O)O + COc1ccc(C(O)OC)cc1	exchange of groups with methane	7.9
C=COC(C=C)C=C + [H][H] (hydrogen) = C=CC(C=C)OCC	hydrogenation of the C=C bond	-28.2
C=COC(C=C)C=C + BrBr (bromine) = C=COC(C=C)C(Br)CBr	addition of bromine to the C=C bond	-29.9
C=COC(C=C)C=C + O (water) = C=COC(C=C)C(C)O	addition of water to the C=C bond	-15.0
C=COC(C=C)C=C + C=CC=C (1,3-butadiene) = C=CC(C=C)OC1CC=CCC1	Diels-Alder reaction with 1,3-butadiene	-38.8
C=COC(C=C)C=C + C (methane) = C=CC (propene) + C=CCOC=C	exchange of groups with methane	3.6
C=COC(C=C)C=C + Br (hydrogen bromide) = C=CC(C=C)OC(C)Br	addition of hydrogen bromide to the C=C bond	-20.9
C=COC(C=C)C=C + [H][H] (hydrogen) = C=COC(C=C)CC	hydrogenation of the C=C bond	-32.3
C=COC(C=C)C=C + C (methane) = C=C (ethylene) + C=COC(C)C=C	exchange of groups with methane	3.0
NC(=O)c1nc[nH]n1 + O[N+](=O)[O-] (nitric acid) = NC(=O)c1n[nH]c([N+](=O)[O-])n1 + O (water)	nitration of the aromatic ring with nitric acid	-21.0
NC(=O)c1nc[nH]n1 + O (water) = N (ammonia) + O=C(O)c1nc[nH]n1	hydrolysis of the C(=O)-N bond	4.4
NC(=O)c1nc[nH]n1 + ClCl (chlorine) = NC(=O)c1n[nH]c(Cl)n1 + Cl (hydrogen chloride)	chlorination of the aromatic ring	-25.9
NCCON=O + O (water) = NCCO (ethanolamine) + O=NO	hydrolysis of the nitrite	4.0
NCCON=O + C (methane) = CCON=O + CN (methylamine)	exchange of groups with methane	4.7
NCCON=O + ClCl (chlorine) = NCC(Cl)ON=O + Cl (hydrogen chloride)	chlorination of a saturated carbon	-31.6
NCCON=O + ClCl (chlorine) = NC(Cl)CON=O + Cl (hydrogen chloride)	chlorination of a saturated carbon	-33.3
NCCON=O + C (methane) = CCN (ethylamine) + CON=O (methyl nitrite)	exchange of groups with methane	6.2
PC=COc1ccccc1 + C=CC=C (1,3-butadiene) = PC1CC=CCC1Oc1ccccc1	Diels-Alder reaction with 1,3-butadiene	-38.0
PC=COc1ccccc1 + Br (hydrogen bromide) = PC(Br)COc1ccccc1	addition of hydrogen bromide to the C=C bond	-12.3
PC=COc1ccccc1 + O[N+](=O)[O-] (nitric acid) = O=[N+]([O-])c1ccccc1OC=CP + O (water)	nitration of the aromatic ring with nitric acid	-23.6
PC=COc1ccccc1 + O (water) = OC(P)COc1ccccc1	addition of water to the C=C bond	-5.9
PC=COc1ccccc1 + O[N+](=O)[O-] (nitric acid) = O=[N+]([O-])c1ccc(OC=CP)cc1 + O (water)	nitration of the aromatic ring with nitric acid	-30.0
PC=COc1ccccc1 + ClCl (chlorine) = PC=COc1ccc(Cl)cc1 + Cl (hydrogen chloride)	chlorination of the aromatic ring	-28.1
PC=COc1ccccc1 + ClCl (chlorine) = PC=COc1ccccc1Cl + Cl (hydrogen chloride)	chlorination of the aromatic ring	-27.2
PC=COc1ccccc1 + O (water) = OC(CP)Oc1ccccc1	addition of water to the C=C bond	-15.1
NC(=O)c1cnccc1Cc1ccccc1 + ClCl (chlorine) = NC(=O)c1cnccc1Cc1ccccc1Cl + Cl (hydrogen chloride)	chlorination of the aromatic ring	-29.6
NC(=O)c1cnccc1Cc1ccccc1 + O[N+](=O)[O-] (nitric acid) = NC(=O)c1cncc([N+](=O)[O-])c1Cc1ccccc1 + O (water)	nitration of the aromatic ring with nitric acid	-24.3
NC(=O)c1cnccc1Cc1ccccc1 + C (methane) = Cc1ccccc1 (toluene) + Cc1ccncc1C(N)=O	exchange of groups with methane	3.4
NC(=O)c1cnccc1Cc1ccccc1 + O (water) = N (ammonia) + O=C(O)c1cnccc1Cc1ccccc1	hydrolysis of the C(=O)-N bond	1.7
NC(=O)c1cnccc1Cc1ccccc1 + C (methane) = Cc1cnccc1Cc1ccccc1 + NC=O (formamide)	exchange of groups with methane	7.2
NC(=O)c1cnccc1Cc1ccccc1 + O[N+](=O)[O-] (nitric acid) = NC(=O)c1cnccc1Cc1ccccc1[N+](=O)[O-] + O (water)	nitration of the aromatic ring with nitric acid	-28.7
NC(=O)c1cnccc1Cc1ccccc1 + ClCl (chlorine) = NC(=O)c1cnccc1C(Cl)c1ccccc1 + Cl (hydrogen chloride)	chlorination of a saturated carbon	-27.5
NC(=O)c1cnccc1Cc1ccccc1 + ClCl (chlorine) = NC(=O)c1cnccc1Cc1ccc(Cl)cc1 + Cl (hydrogen chloride)	chlorination of the aromatic ring	-29.5
Nc1ccc(CC(=NO)c2ccc(Cl)cc2)cc1 + C (methane) = Cc1ccc(Cl)cc1 + Nc1ccc(CC=NO)cc1	exchange of groups with methane	7.8
Nc1ccc(CC(=NO)c2ccc(Cl)cc2)cc1 + ClCl (chlorine) = Nc1ccc(C(Cl)C(=NO)c2ccc(Cl)cc2)cc1 + Cl (hydrogen chloride)	chlorination of a saturated carbon	-26.1
Nc1ccc(CC(=NO)c2ccc(Cl)cc2)cc1 + ClCl (chlorine) = Nc1ccc(CC(=NO)c2ccc(Cl)cc2Cl)cc1 + Cl (hydrogen chloride)	chlorination of the aromatic ring	-27.0
Nc1ccc(CC(=NO)c2ccc(Cl)cc2)cc1 + C (methane) = CCc1ccc(N)cc1 + ON=Cc1ccc(Cl)cc1	exchange of groups with methane	6.7
Nc1ccc(CC(=NO)c2ccc(Cl)cc2)cc1 + [H][H] (hydrogen) = Nc1ccc(CC(NO)c2ccc(Cl)cc2)cc1	hydrogenation of the C=N bond	-12.6
Nc1ccc(CC(=NO)c2ccc(Cl)cc2)cc1 + O[N+](=O)[O-] (nitric acid) = Nc1ccc(CC(=NO)c2ccc(Cl)cc2)cc1[N+](=O)[O-] + O (water)	nitration of the aromatic ring with nitric acid	-32.5
Nc1ccc(CC(=NO)c2ccc(Cl)cc2)cc1 + ClCl (chlorine) = Nc1ccc(CC(=NO)c2ccc(Cl)cc2)c(Cl)c1 + Cl (hydrogen chloride)	chlorination of the aromatic ring	-30.0
Nc1ccc(CC(=NO)c2ccc(Cl)cc2)cc1 + O[N+](=O)[O-] (nitric acid) = Nc1ccc(CC(=NO)c2ccc(Cl)cc2)c([N+](=O)[O-])c1 + O (water)	nitration of the aromatic ring with nitric acid	-28.1
O=[N+]([O-])c1ccc(C2CCC(CO)CC2)cc1 + O[N+](=O)[O-] (nitric acid) = O=[N+]([O-])c1ccc(C2CCC(CO)CC2)c([N+](=O)[O-])c1 + O (water)	nitration of the aromatic ring with nitric acid	-24.0
O=[N+]([O-])c1ccc(C2CCC(CO)CC2)cc1 + ClCl (chlorine) = O=[N+]([O-])c1ccc(C2CCC(CO)CC2)c(Cl)c1 + Cl (hydrogen chloride)	chlorination of the aromatic ring	-28.1
O=[N+]([O-])c1ccc(C2CCC(CO)CC2)cc1 = O=CC1CCC(c2ccc([N+](=O)[O-])cc2)CC1 + [H][H] (hydrogen)	loss of hydrogen from the alcohol	17.2
O=[N+]([O-])c1ccc(C2CCC(CO)CC2)cc1 + ClCl (chlorine) = O=[N+]([O-])c1ccc(C2(Cl)CCC(CO)CC2)cc1 + Cl (hydrogen chloride)	chlorination of a saturated carbon	-30.3
O=[N+]([O-])c1ccc(C2CCC(CO)CC2)cc1 + ClCl (chlorine) = O=[N+]([O-])c1ccc(C2CCC(Cl)(CO)CC2)cc1 + Cl (hydrogen chloride)	chlorination of a saturated carbon	-35.1
O=[N+]([O-])c1ccc(C2CCC(CO)CC2)cc1 + 3 [H][H] (hydrogen) = Nc1ccc(C2CCC(CO)CC2)cc1 + 2 O (water)	reduction of the nitro group with hydrogen	-108.0
O=[N+]([O-])c1ccc(C2CCC(CO)CC2)cc1 = C=C1CCC(c2ccc([N+](=O)[O-])cc2)CC1 + O (water)	loss of water	6.9
O=[N+]([O-])c1ccc(C2CCC(CO)CC2)cc1 + O[N+](=O)[O-] (nitric acid) = O=[N+]([O-])c1ccc(C2CCC(CO)CC2)cc1[N+](=O)[O-] + O (water)	nitration of the aromatic ring with nitric acid	-19.6